Conformers (calculated, gas phase, atoms numbered as in the SMILES, hydrogens last, machine-learned potential, ±0.1 kcal/mol)

O=C(O)[C@@H](N[C@@H]1CO1)[N+](=O)[O-]:

{"conformer": "1", "shape": "O1-C2-O3-H12 -1°; O1-C2-C4-N5 -49°; C2-C4-N5-C6 -173°; C4-N5-C6-C7 139°; C2-C4-N9-O10 65°", "delta_e_kcal_per_mol": 0.00}
{"conformer": "2", "shape": "O1-C2-O3-H12 -2°; O1-C2-C4-N5 -11°; C2-C4-N5-C6 176°; C4-N5-C6-C7 -102°; C2-C4-N9-O10 -71°", "delta_e_kcal_per_mol": 0.62}
{"conformer": "3", "shape": "O1-C2-O3-H12 1°; O1-C2-C4-N5 116°; C2-C4-N5-C6 -167°; C4-N5-C6-C7 140°; C2-C4-N9-O10 -120°", "delta_e_kcal_per_mol": 0.72}
{"conformer": "4", "shape": "O1-C2-O3-H12 0°; O1-C2-C4-N5 115°; C2-C4-N5-C6 -165°; C4-N5-C6-C7 -109°; C2-C4-N9-O10 -115°", "delta_e_kcal_per_mol": 1.22}
{"conformer": "5", "shape": "O1-C2-O3-H12 174°; O1-C2-C4-N5 -148°; C2-C4-N5-C6 -165°; C4-N5-C6-C7 143°; C2-C4-N9-O10 89°; hydrogen bond O3-H···N5 2.07 Å", "delta_e_kcal_per_mol": 1.99}

O=C(O)[C@@H](N[C@H]1CO1)[N+](=O)[O-]:

{"conformer": "1", "shape": "O1-C2-O3-H12 -3°; O1-C2-C4-N5 -9°; C2-C4-N5-C6 -179°; C4-N5-C6-C7 -150°; C2-C4-N9-O10 -59°", "delta_e_kcal_per_mol": 0.00}
{"conformer": "2", "shape": "O1-C2-O3-H12 -1°; O1-C2-C4-N5 -53°; C2-C4-N5-C6 -173°; C4-N5-C6-C7 70°; C2-C4-N9-O10 61°", "delta_e_kcal_per_mol": 1.03}
{"conformer": "3", "shape": "O1-C2-O3-H12 175°; O1-C2-C4-N5 -156°; C2-C4-N5-C6 -158°; C4-N5-C6-C7 -144°; C2-C4-N9-O10 -81°; hydrogen bond O3-H···N5 2.03 Å", "delta_e_kcal_per_mol": 1.82}
{"conformer": "4", "shape": "O1-C2-O3-H12 -1°; O1-C2-C4-N5 -149°; C2-C4-N5-C6 -166°; C4-N5-C6-C7 -146°; C2-C4-N9-O10 -78°", "delta_e_kcal_per_mol": 2.09}
{"conformer": "5", "shape": "O1-C2-O3-H12 3°; O1-C2-C4-N5 -82°; C2-C4-N5-C6 50°; C4-N5-C6-C7 -163°; C2-C4-N9-O10 -125°", "delta_e_kcal_per_mol": 2.24}

FC(F)c1ccc(S)s1:

{"conformer": "1", "shape": "F1-C2-C4-C5 133°; C6-C7-S8-H13 -102°", "delta_e_kcal_per_mol": 0.00}
{"conformer": "2", "shape": "F1-C2-C4-C5 121°; C6-C7-S8-H13 179°", "delta_e_kcal_per_mol": 0.63}
{"conformer": "3", "shape": "F1-C2-C4-C5 120°; C6-C7-S8-H13 2°", "delta_e_kcal_per_mol": 1.14}

COC(=O)[C@@H]1C=CCC[C@H]1Cl:

{"conformer": "1", "shape": "C1-O2-C3-O4 -2°; O2-C3-C5-C6 -66°", "delta_e_kcal_per_mol": 0.00}
{"conformer": "2", "shape": "C1-O2-C3-O4 -1°; O2-C3-C5-C6 -84°", "delta_e_kcal_per_mol": 0.16}
{"conformer": "3", "shape": "C1-O2-C3-O4 -1°; O2-C3-C5-C6 93°", "delta_e_kcal_per_mol": 0.89}
{"conformer": "4", "shape": "C1-O2-C3-O4 1°; O2-C3-C5-C6 112°", "delta_e_kcal_per_mol": 1.73}
{"conformer": "5", "shape": "C1-O2-C3-O4 1°; O2-C3-C5-C6 -156°", "delta_e_kcal_per_mol": 1.74}